# Enthalpies of isomers, computed (gas phase, 298.15 K, machine-learned potential, ±0.9 kJ/mol)

## C15H29NSSi

| isomer | relative enthalpy (kJ/mol) |
| --- | --- |
| C=C[C@@]1(N(C)C)C[C@@H]2C[C@H]([Si](C)(C)C)CC[C@@H]2S1 | 10.5 |
| C=C[C@@]1(N(C)C)C[C@H]2C[C@@H]([Si](C)(C)C)CC[C@H]2S1 | 3.8 |
| C=C[C@@]1(N(C)C)C[C@@H]2C[C@@H]([Si](C)(C)C)CC[C@@H]2S1 | 2.2 |
| C=C[C@@]1(N(C)C)C[C@H]2C[C@@H]([Si](C)(C)C)CC[C@@H]2S1 | 0.0 |

## C6H9NO3

| isomer | relative enthalpy (kJ/mol) |
| --- | --- |
| N#CC[C@@H](O)[C@@H](O)CC=O | 2.2 |
| N#CC[C@@H](O)[C@H](O)CC=O | 0.0 |

## C6H8O4

| isomer | relative enthalpy (kJ/mol) |
| --- | --- |
| O=C(O)CCC(=O)/C=C/O | 34.4 |
| O=C(O)CCC(=O)/C=C\O | 0.0 |

## C10H16O2

| isomer | relative enthalpy (kJ/mol) |
| --- | --- |
| C=C(C)[C@H]1CC[C@@H](C(=O)O)CC1 | 1.7 |
| C=C(C)[C@H]1CC[C@H](C(=O)O)CC1 | 0.0 |